Distorted molecules, calculated positions (Å) and forces (eV/Å, ±0.009). Atoms in the order of the SMILES, hydrogens last

C=C[C@@H](S/C=C\C1CC1)C(F)F

Energy above the relaxed shape: 2.547 eV

C1: at (2.896, 0.531, -0.926); force (6.927, -5.920, -10.145)
C2: at (2.585, 0.070, 0.133); force (-3.823, -1.382, 9.431)
C3: at (1.815, 1.083, 0.911); force (-0.680, 0.008, 1.566)
S4: at (0.083, 0.573, 1.180); force (-0.034, 0.042, 0.052)
C5: at (-0.493, 0.759, -0.466); force (0.017, 0.008, -0.010)
C6: at (-1.516, 0.064, -0.974); force (-0.016, 0.001, -0.014)
C7: at (-2.272, -0.988, -0.282); force (0.000, 0.010, -0.014)
C8: at (-3.773, -1.035, -0.458); force (0.001, 0.003, -0.002)
C9: at (-2.916, -2.077, -1.105); force (-0.002, 0.001, 0.019)
C10: at (2.409, 1.350, 2.280); force (-0.149, 0.106, 0.027)
F11: at (3.668, 1.837, 2.141); force (0.023, -0.010, -0.023)
F12: at (2.503, 0.197, 2.991); force (0.015, -0.028, -0.018)
H13: at (2.921, 1.262, -1.571); force (-0.657, 4.388, -2.145)
H14: at (3.595, -0.456, -1.637); force (-1.802, 2.764, 1.644)
H15: at (2.721, -0.894, 0.607); force (0.186, 0.049, -0.466)
H16: at (1.800, 2.040, 0.385); force (-0.011, -0.042, 0.037)
H17: at (0.001, 1.523, -1.054); force (-0.021, -0.009, 0.008)
H18: at (-1.833, 0.305, -1.984); force (0.003, 0.002, 0.008)
H19: at (-1.895, -1.276, 0.688); force (0.002, -0.007, 0.008)
H20: at (-4.214, -0.280, -1.092); force (0.000, -0.001, 0.003)
H21: at (-4.365, -1.316, 0.398); force (-0.004, -0.004, 0.003)
H22: at (-2.924, -3.073, -0.688); force (0.004, -0.003, -0.005)
H23: at (-2.782, -2.029, -2.175); force (0.003, 0.002, -0.012)
H24: at (1.827, 2.061, 2.863); force (0.017, 0.021, 0.051)

O=C(Cc1ccncc1)C(=O)Cc1ccncc1

Energy above the relaxed shape: 1.976 eV

O1: at (1.528, 1.971, -1.600); force (0.383, -0.075, 0.005)
C2: at (0.459, 1.424, -1.722); force (0.027, 0.447, -0.016)
C3: at (-0.841, 2.109, -1.339); force (-0.322, -3.582, -0.209)
C4: at (-1.439, 1.305, -0.183); force (0.202, 0.415, 0.526)
C5: at (-2.472, 0.391, -0.385); force (-1.004, -0.705, 1.546)
C6: at (-2.993, -0.279, 0.796); force (3.959, 2.119, -1.773)
N7: at (-2.343, -0.145, 1.962); force (-2.960, -2.189, 0.959)
C8: at (-1.384, 0.688, 2.198); force (-0.648, 1.534, -6.232)
C9: at (-0.915, 1.468, 1.115); force (1.093, 0.496, 0.143)
C10: at (0.413, -0.024, -2.301); force (1.514, 0.952, 1.824)
O11: at (-0.518, -0.379, -2.932); force (-1.801, -0.714, -1.379)
C12: at (1.575, -0.887, -1.884); force (-0.345, -0.958, 1.272)
C13: at (1.542, -1.052, -0.318); force (-0.905, -0.329, -3.411)
C14: at (2.385, -0.337, 0.518); force (-0.173, -0.353, -4.958)
C15: at (2.293, -0.585, 1.770); force (1.447, 0.889, 7.328)
N16: at (1.394, -1.320, 2.420); force (-2.287, -2.322, -1.169)
C17: at (0.541, -2.043, 1.638); force (3.900, 3.701, -3.848)
C18: at (0.605, -1.934, 0.128); force (0.548, 0.375, 5.777)
H19: at (-0.676, 3.102, -1.109); force (0.305, 1.923, 0.354)
H20: at (-1.513, 1.928, -2.161); force (-0.309, 0.498, -0.486)
H21: at (-2.886, 0.150, -1.375); force (0.235, 0.352, 0.512)
H22: at (-3.677, -1.047, 0.640); force (-1.332, -1.038, 0.354)
H23: at (-0.973, 0.788, 3.087); force (1.705, 0.084, 4.179)
H24: at (-0.037, 2.155, 1.265); force (-1.048, -0.629, -0.172)
H25: at (2.497, -0.441, -2.164); force (0.799, 0.478, -0.335)
H26: at (1.493, -1.897, -2.325); force (-0.072, 0.633, 0.018)
H27: at (3.119, 0.241, 0.039); force (0.818, 0.940, -0.058)
H28: at (2.955, -0.112, 2.546); force (-0.274, -0.159, -1.220)
H29: at (-0.197, -2.533, 2.094); force (-2.674, -2.107, 1.738)
H30: at (-0.103, -2.484, -0.399); force (-0.782, -0.675, -1.269)

C=CC/C=C\[C@@H](CC=C)OC=C

Energy above the relaxed shape: 6.883 eV

C1: at (-1.461, 2.908, -0.162); force (-4.184, 2.953, 2.312)
C2: at (-2.248, 1.922, -0.551); force (5.807, -1.408, -2.390)
C3: at (-1.490, 0.839, -1.468); force (-7.152, -0.528, -0.144)
C4: at (-1.580, -0.531, -0.795); force (0.653, 2.099, -0.218)
C5: at (-0.507, -0.950, -0.164); force (2.668, -1.837, 0.755)
C6: at (0.998, -0.446, -0.083); force (-3.552, -0.101, 3.152)
C7: at (1.190, 0.364, 1.222); force (-2.810, -3.344, 2.054)
C8: at (1.126, -0.561, 2.523); force (-17.051, 22.257, -1.243)
C9: at (-0.009, -0.239, 3.376); force (4.761, -3.660, -0.044)
O10: at (1.900, -1.520, -0.080); force (-1.170, 0.960, -1.568)
C11: at (2.036, -1.981, -1.385); force (7.132, -3.840, 7.513)
C12: at (1.475, -1.721, -2.470); force (8.040, -7.287, -4.770)
H13: at (-1.990, 3.758, 0.418); force (0.946, -1.438, -0.584)
H14: at (-0.531, 3.215, -0.441); force (2.544, -0.096, -0.985)
H15: at (-3.178, 1.837, -0.191); force (-3.301, -0.621, 0.900)
H16: at (-0.565, 1.262, -1.684); force (1.593, 0.109, -0.556)
H17: at (-2.251, 0.767, -2.397); force (2.178, 0.306, 1.361)
H18: at (-2.526, -1.056, -0.618); force (0.314, 0.430, -0.507)
H19: at (-0.573, -1.912, 0.327); force (-0.042, -0.094, 0.344)
H20: at (1.180, 0.250, -0.813); force (0.734, 1.298, -2.392)
H21: at (0.448, 1.154, 1.399); force (0.226, -0.276, -0.590)
H22: at (2.114, 0.744, 1.188); force (3.591, 1.771, -0.233)
H23: at (1.545, -1.248, 2.572); force (12.147, -19.236, 1.817)
H24: at (-0.071, -0.897, 4.328); force (-0.312, 1.279, -1.656)
H25: at (-0.679, 0.579, 3.261); force (-0.160, 0.488, -0.255)
H26: at (3.032, -2.702, -1.123); force (-2.857, 1.563, -1.951)
H27: at (1.893, -2.418, -3.325); force (-1.094, 1.878, 1.551)
H28: at (0.727, -1.248, -2.576); force (-9.649, 6.375, -1.670)

CCC[C@@H](CC=O)OC(F)(F)F

Energy above the relaxed shape: 1.533 eV

C1: at (-2.439, 0.695, 0.481); force (1.161, -1.467, -4.530)
C2: at (-1.816, -0.682, 0.466); force (-2.946, -1.922, 2.077)
C3: at (-0.453, -0.796, 0.926); force (3.846, 2.900, -0.777)
C4: at (0.551, -0.142, -0.151); force (-0.279, 1.031, 5.158)
C5: at (1.959, -0.070, 0.469); force (1.349, -0.228, -3.136)
C6: at (2.244, 0.995, 1.463); force (0.517, -1.465, -0.939)
O7: at (1.465, 1.792, 1.844); force (-2.058, 1.841, 0.805)
O8: at (0.520, -0.880, -1.255); force (0.453, -3.881, -3.596)
C9: at (0.453, -0.283, -2.459); force (1.645, 0.642, 1.532)
F10: at (0.450, -1.061, -3.493); force (0.031, -1.548, -0.066)
F11: at (1.449, 0.571, -2.608); force (1.993, 0.577, -0.294)
F12: at (-0.570, 0.458, -2.483); force (-4.056, 1.963, -0.607)
H13: at (-1.916, 1.291, -0.314); force (-0.768, -0.170, 0.740)
H14: at (-3.471, 0.588, 0.240); force (-0.754, 0.300, -0.117)
H15: at (-2.279, 1.109, 1.368); force (0.395, 1.989, 3.701)
H16: at (-2.383, -1.327, 1.260); force (0.350, 0.867, -1.602)
H17: at (-1.923, -1.170, -0.493); force (-0.182, -0.154, -0.212)
H18: at (-0.191, -0.219, 1.846); force (-0.687, -0.473, -0.424)
H19: at (-0.079, -1.778, 1.045); force (0.049, -1.255, 0.177)
H20: at (0.243, 0.867, -0.326); force (-0.278, 0.663, -0.143)
H21: at (2.388, -1.038, 0.761); force (-0.432, 0.090, 0.265)
H22: at (2.628, 0.169, -0.463); force (-0.702, -0.115, 1.631)
H23: at (3.247, 1.042, 1.822); force (1.355, -0.184, 0.355)

CS/C=C(\C)C(C)=O

Energy above the relaxed shape: 11.551 eV

C1: at (-3.101, 0.196, 0.911); force (-0.443, 0.760, -0.567)
S2: at (-1.399, 0.436, 1.377); force (-9.194, 4.074, 13.831)
C3: at (-0.425, 0.255, 0.314); force (-9.975, -3.849, -12.315)
C4: at (0.712, 0.083, 0.451); force (21.225, -1.362, -2.710)
C5: at (1.833, 0.696, 1.402); force (-14.035, 10.901, -13.476)
C6: at (1.729, -0.372, -1.056); force (-2.636, 1.630, 4.528)
C7: at (0.751, -0.878, -2.209); force (11.027, -9.130, 5.412)
O8: at (2.900, -0.131, -0.844); force (-1.722, -1.161, -2.168)
H9: at (-3.072, -0.848, 0.647); force (-1.099, -0.445, 0.018)
H10: at (-3.267, 0.797, 0.038); force (-0.283, 0.112, -0.697)
H11: at (-3.905, 0.557, 1.642); force (1.706, -0.960, -0.540)
H12: at (-1.184, -0.446, -0.507); force (2.665, 1.686, 0.484)
H13: at (2.494, 1.320, 1.083); force (3.953, 3.131, -2.560)
H14: at (1.014, 1.318, 1.972); force (1.660, 0.119, -0.514)
H15: at (1.979, 0.214, 2.029); force (5.498, -14.485, 17.180)
H16: at (0.293, -0.178, -2.539); force (-5.904, 7.913, -4.568)
H17: at (0.412, -1.839, -1.888); force (-1.774, 0.119, 0.660)
H18: at (1.640, -1.348, -2.675); force (-0.669, 0.949, -1.997)

COC(=O)NC(=S)NOC(C)=O

Energy above the relaxed shape: 0.340 eV

C1: at (-3.711, -1.961, 0.050); force (-0.030, -0.017, 0.018)
O2: at (-2.559, -1.794, -0.787); force (0.061, 0.024, 0.019)
C3: at (-1.509, -1.248, -0.171); force (0.004, -0.006, -0.074)
O4: at (-1.488, -0.915, 0.993); force (0.088, 0.052, 0.041)
N5: at (-0.471, -1.129, -1.062); force (-0.056, 0.033, 0.303)
C6: at (0.758, -0.519, -0.853); force (0.500, -0.128, -2.192)
S7: at (1.765, -0.234, -2.120); force (0.067, 0.048, -0.564)
N8: at (1.104, -0.269, 0.380); force (-4.300, -0.165, 4.764)
O9: at (2.131, 0.522, 0.709); force (1.478, 0.571, -0.348)
C10: at (1.900, 1.869, 0.471); force (-0.011, 0.212, -0.086)
C11: at (3.192, 2.607, 0.571); force (-0.041, 0.047, 0.075)
O12: at (0.818, 2.305, 0.222); force (0.031, -0.106, -0.007)
H13: at (-4.469, -2.393, -0.593); force (0.007, 0.007, 0.010)
H14: at (-4.035, -1.000, 0.437); force (-0.003, -0.002, -0.004)
H15: at (-3.481, -2.628, 0.876); force (0.002, 0.007, -0.007)
H16: at (-0.647, -1.382, -2.020); force (0.056, 0.026, 0.002)
H17: at (0.257, -0.172, 1.100); force (2.143, -0.570, -1.935)
H18: at (3.792, 2.224, 1.392); force (0.001, -0.004, -0.004)
H19: at (2.992, 3.665, 0.696); force (0.010, -0.007, 0.004)
H20: at (3.740, 2.443, -0.355); force (-0.007, -0.022, -0.012)